## Acidities (computed, gas phase, 298.15 K, machine-learned potential, ±0.4 kcal/mol)

### C=CNC(C=C)c1cccs1

ion formed            atom  deprotonation enthalpy (kcal/mol)
C=C[N-]C(C=C)c1cccs1  N     362.0

### C=CNC(C=C)c1ccncc1

ion formed             atom  deprotonation enthalpy (kcal/mol)
C=C[N-]C(C=C)c1ccncc1  N     359.1

### C=CNC(F)C=C

ion formed      atom  deprotonation enthalpy (kcal/mol)
C=C[N-]C(F)C=C  N     360.2

### C=CNC([SiH3])C=C

ion formed           atom  deprotonation enthalpy (kcal/mol)
C=C[N-]C([SiH3])C=C  N     360.9

### COc1ccc(C=CO)cc1

ion formed           atom  deprotonation enthalpy (kcal/mol)
COc1ccc(C=C[O-])cc1  O     343.6

### N#CC=CO

ion formed  atom  deprotonation enthalpy (kcal/mol)
N#CC=C[O-]  O     331.9

### NC(=O)C=CO

ion formed      atom  deprotonation enthalpy (kcal/mol)
NC(=O)C=C[O-]   O     340.2
[NH-]C(=O)C=CO  N     351.2

### O=[N+]([O-])C=CO

ion formed           atom  deprotonation enthalpy (kcal/mol)
O=[N+]([O-])C=C[O-]  O     328.6